## Heats of reaction (calculated, gas phase, 298.15 K, machine-learned potential, ±0.7 kcal/mol)

reaction: heat of reaction (kcal/mol); ΔG (kcal/mol)
- CC(C)(C)NC(=S)NC1CCC1 + C = CC + CC(C)NC(=S)NC1CCC1: 2.8; 1.2